**Conformers, computed (isolated molecules, atoms numbered as in the SMILES, hydrogens last, from a machine-learned potential, ±0.1 kcal/mol)**

COC(=O)[C@@]1(Cl)NCN[C@H]1N

conformer	shape	relative energy (kcal/mol)
1	C1-O2-C3-O4 3°; O2-C3-C5-Cl6 69°; N9-C10-N11-H20 -166°	0.00
2	C1-O2-C3-O4 -2°; O2-C3-C5-Cl6 -97°; N9-C10-N11-H20 -171°	0.77
3	C1-O2-C3-O4 -3°; O2-C3-C5-Cl6 20°; N9-C10-N11-H20 50°; hydrogen bond N7-H···O4 2.22 Å	3.62
4	C1-O2-C3-O4 3°; O2-C3-C5-Cl6 -152°; N9-C10-N11-H20 -69°	4.13
5	C1-O2-C3-O4 2°; O2-C3-C5-Cl6 42°; N9-C10-N11-H20 -165°	4.51

COC(=O)[C@@]1(Cl)SN[C@@H]2[C@H]1CC[C@@]2(N)C=O

conformer	shape	relative energy (kcal/mol)
1	C1-O2-C3-O4 2°; O2-C3-C5-Cl6 73°; C12-C13-N14-H27 -74°; C12-C13-C15-O16 89°	0.00
2	C1-O2-C3-O4 -2°; O2-C3-C5-Cl6 -90°; C12-C13-N14-H27 46°; C12-C13-C15-O16 91°	0.36
3	C1-O2-C3-O4 -1°; O2-C3-C5-Cl6 -74°; C12-C13-N14-H27 -175°; C12-C13-C15-O16 113°	4.59
4	C1-O2-C3-O4 3°; O2-C3-C5-Cl6 75°; C12-C13-N14-H27 -171°; C12-C13-C15-O16 -113°	4.74

COC(=O)[C@@]1(Cl)SN[C@@H]2[C@H]1CC[C@]2(N)C=O

conformer	shape	relative energy (kcal/mol)
1	C1-O2-C3-O4 2°; O2-C3-C5-Cl6 73°; C12-C13-N14-H27 -55°; C12-C13-C15-O16 134°	0.00
2	C1-O2-C3-O4 -1°; O2-C3-C5-Cl6 -90°; C12-C13-N14-H27 -168°; C12-C13-C15-O16 136°	0.22

COC(=O)[C@@]1(Cl)SN[C@H]2[C@@H]1CC[C@@]2(N)C=O

conformer	shape	relative energy (kcal/mol)
1	C1-O2-C3-O4 1°; O2-C3-C5-Cl6 -27°; C12-C13-N14-H27 170°; C12-C13-C15-O16 -135°	0.00
2	C1-O2-C3-O4 1°; O2-C3-C5-Cl6 -55°; C12-C13-N14-H27 66°; C12-C13-C15-O16 -123°	2.87
3	C1-O2-C3-O4 1°; O2-C3-C5-Cl6 -59°; C12-C13-N14-H27 -173°; C12-C13-C15-O16 35°; hydrogen bond N8-H···O16 2.30 Å	3.38
4	C1-O2-C3-O4 2°; O2-C3-C5-Cl6 80°; C12-C13-N14-H27 173°; C12-C13-C15-O16 -173°; hydrogen bond N8-H···O16 2.22 Å	5.36
5	C1-O2-C3-O4 1°; O2-C3-C5-Cl6 -54°; C12-C13-N14-H27 -162°; C12-C13-C15-O16 129°	6.53

COC(=O)[C@@]1(F)[C@H](F)O[C@@H](NN)[C@@]2(C(F)(F)F)OCNC[C@@H]12

conformer	shape	relative energy (kcal/mol)
1	C1-O2-C3-O4 2°; O2-C3-C5-F6 31°; O9-C10-N11-N12 -59°; C10-N11-N12-H29 34°; C10-C13-C14-F15 -173°	0.00
2	C1-O2-C3-O4 1°; O2-C3-C5-F6 31°; O9-C10-N11-N12 -57°; C10-N11-N12-H29 34°; C10-C13-C14-F15 -45°; C3 on C5 axial; F6 on C5 equatorial; F8 on C7 axial; N11 on C10 equatorial; C14 on C13 equatorial; O18 on C13 axial; C21 on C22 equatorial; C10 on C13 equatorial; C14 on C13 axial; C5 on C22 axial	0.06
3	C1-O2-C3-O4 0°; O2-C3-C5-F6 -146°; O9-C10-N11-N12 -60°; C10-N11-N12-H29 33°; C10-C13-C14-F15 -173°	1.15
4	C1-O2-C3-O4 -6°; O2-C3-C5-F6 29°; O9-C10-N11-N12 -57°; C10-N11-N12-H29 34°; C10-C13-C14-F15 -162°; C3 on C5 axial; F6 on C5 equatorial; F8 on C7 axial; N11 on C10 equatorial; C14 on C13 equatorial; O18 on C13 axial; C21 on C22 equatorial; C10 on C13 equatorial; C14 on C13 axial; C5 on C22 axial	1.76
5	C1-O2-C3-O4 0°; O2-C3-C5-F6 -149°; O9-C10-N11-N12 -67°; C10-N11-N12-H29 -158°; C10-C13-C14-F15 -173°	1.91

COC(=O)[C@@]1(F)[C@H](F)O[C@@H](NN)[C@@]2(C(F)(F)F)OCNC[C@H]12

conformer	shape	relative energy (kcal/mol)
1	C1-O2-C3-O4 2°; O2-C3-C5-F6 -2°; O9-C10-N11-N12 -74°; C10-N11-N12-H29 148°; C10-C13-C14-F15 79°; C3 on C5 equatorial; F6 on C5 axial; F8 on C7 equatorial; N11 on C10 axial; C14 on C13 axial; O18 on C13 equatorial; C21 on C22 equatorial; C10 on C13 equatorial; C14 on C13 axial; C5 on C22 equatorial; hydrogen bond N11-H···O18 2.14 Å	0.00
2	C1-O2-C3-O4 1°; O2-C3-C5-F6 2°; O9-C10-N11-N12 -72°; C10-N11-N12-H29 46°; C10-C13-C14-F15 -39°; C3 on C5 equatorial; F6 on C5 axial; F8 on C7 equatorial; N11 on C10 axial; C14 on C13 axial; O18 on C13 equatorial; C21 on C22 equatorial; C10 on C13 equatorial; C14 on C13 axial; C5 on C22 equatorial	0.42
3	C1-O2-C3-O4 1°; O2-C3-C5-F6 -1°; O9-C10-N11-N12 -50°; C10-N11-N12-H29 -89°; C10-C13-C14-F15 79°; C3 on C5 equatorial; F6 on C5 axial; F8 on C7 equatorial; N11 on C10 axial; C14 on C13 axial; O18 on C13 equatorial; C21 on C22 equatorial; C10 on C13 equatorial; C14 on C13 axial; C5 on C22 equatorial	1.99
4	C1-O2-C3-O4 -1°; O2-C3-C5-F6 -176°; O9-C10-N11-N12 -49°; C10-N11-N12-H29 -90°; C10-C13-C14-F15 80°; C3 on C5 equatorial; F6 on C5 axial; F8 on C7 equatorial; N11 on C10 axial; C14 on C13 axial; O18 on C13 equatorial; C21 on C22 equatorial; C10 on C13 equatorial; C14 on C13 axial; C5 on C22 equatorial	3.28
5	C1-O2-C3-O4 -1°; O2-C3-C5-F6 -175°; O9-C10-N11-N12 -150°; C10-N11-N12-H29 -178°; C10-C13-C14-F15 -39°; C3 on C5 equatorial; F6 on C5 axial; F8 on C7 equatorial; N11 on C10 axial; C14 on C13 axial; O18 on C13 equatorial; C21 on C22 equatorial; C10 on C13 equatorial; C14 on C13 axial; C5 on C22 equatorial; hydrogen bond N12-H···O18 2.09 Å	4.76